Computed conformers (gas phase, atoms numbered as in the SMILES, hydrogens last, from a machine-learned potential, ±0.1 kcal/mol)

C=C(Br)CO/C=C\c1ccc(OC)cc1

conformer: shape, ΔE (kcal/mol)
1: C1-C2-C4-O5 -2°; C2-C4-O5-C6 -80°; C4-O5-C6-C7 160°; C6-C7-C8-C9 5°; C10-C11-O12-C13 0°, 0.00
2: C1-C2-C4-O5 2°; C2-C4-O5-C6 81°; C4-O5-C6-C7 -166°; C6-C7-C8-C9 178°; C10-C11-O12-C13 -179°, 0.03
3: C1-C2-C4-O5 2°; C2-C4-O5-C6 81°; C4-O5-C6-C7 -162°; C6-C7-C8-C9 178°; C10-C11-O12-C13 0°, 0.05
4: C1-C2-C4-O5 -2°; C2-C4-O5-C6 -83°; C4-O5-C6-C7 157°; C6-C7-C8-C9 4°; C10-C11-O12-C13 179°, 0.08

CC(=O)CC(=O)/N=C/F

1: C1-C2-C4-C5 -179°; C2-C4-C5-O6 -105°; C4-C5-N7-C8 -111°, 0.00
2: C1-C2-C4-C5 -75°; C2-C4-C5-O6 8°; C4-C5-N7-C8 132°, 1.77
3: C1-C2-C4-C5 -72°; C2-C4-C5-O6 1°; C4-C5-N7-C8 -136°, 2.44

C=NCCc1ccccc1

1: C1-N2-C3-C4 114°; N2-C3-C4-C5 -67°; C3-C4-C5-C6 -87°, 0.00
2: C1-N2-C3-C4 -120°; N2-C3-C4-C5 -177°; C3-C4-C5-C6 -94°, 0.54
3: C1-N2-C3-C4 -123°; N2-C3-C4-C5 -68°; C3-C4-C5-C6 -92°, 1.56
4: C1-N2-C3-C4 179°; N2-C3-C4-C5 179°; C3-C4-C5-C6 -88°, 2.48

CSCC(=O)NCc1ccc([N+](=O)[O-])cc1

1: C1-S2-C3-C4 63°; S2-C3-C4-O5 -144°; C3-C4-N6-C7 -172°; C4-N6-C7-C8 84°; N6-C7-C8-C9 -81°, 0.00
2: C1-S2-C3-C4 63°; S2-C3-C4-O5 -144°; C3-C4-N6-C7 -171°; C4-N6-C7-C8 82°; N6-C7-C8-C9 -83°, 0.02
3: C1-S2-C3-C4 -71°; S2-C3-C4-O5 160°; C3-C4-N6-C7 -175°; C4-N6-C7-C8 88°; N6-C7-C8-C9 102°, 0.74
4: C1-S2-C3-C4 -67°; S2-C3-C4-O5 151°; C3-C4-N6-C7 179°; C4-N6-C7-C8 173°; N6-C7-C8-C9 -93°, 2.29

CC(=O)CO[SiH2]C1CCC1

1: C1-C2-C4-O5 -176°; C2-C4-O5-Si6 -53°; C4-O5-Si6-C7 111°; O5-Si6-C7-C8 160°, 0.00
2: C1-C2-C4-O5 0°; C2-C4-O5-Si6 -175°; C4-O5-Si6-C7 180°; O5-Si6-C7-C8 50°, 0.13
3: C1-C2-C4-O5 5°; C2-C4-O5-Si6 -176°; C4-O5-Si6-C7 179°; O5-Si6-C7-C8 -49°, 0.18
4: C1-C2-C4-O5 175°; C2-C4-O5-Si6 71°; C4-O5-Si6-C7 -138°; O5-Si6-C7-C8 171°, 0.53
5: C1-C2-C4-O5 177°; C2-C4-O5-Si6 87°; C4-O5-Si6-C7 -60°; O5-Si6-C7-C8 177°, 0.70

C=C[C@H](OC(=O)C[S@](C)=O)Oc1ccccc1

1: C1-C2-C3-O4 -12°; C2-C3-O4-C5 132°; C3-O4-C5-O6 -7°; O4-C5-C7-S8 -74°; C5-C7-S8-C9 -64°, 0.00
2: C1-C2-C3-O4 126°; C2-C3-O4-C5 154°; C3-O4-C5-O6 3°; O4-C5-C7-S8 95°; C5-C7-S8-C9 72°, 1.10
3: C1-C2-C3-O4 125°; C2-C3-O4-C5 102°; C3-O4-C5-O6 -3°; O4-C5-C7-S8 -160°; C5-C7-S8-C9 -75°, 1.46
4: C1-C2-C3-O4 -112°; C2-C3-O4-C5 105°; C3-O4-C5-O6 2°; O4-C5-C7-S8 51°; C5-C7-S8-C9 173°, 1.48
5: C1-C2-C3-O4 -26°; C2-C3-O4-C5 146°; C3-O4-C5-O6 2°; O4-C5-C7-S8 90°; C5-C7-S8-C9 66°, 1.88